One bond to hydrogen stretched or pressed: computed positions (Å) and forces (kcal/mol/Å, ±0.2); atoms in the order of the SMILES, hydrogens last

molecule                       bond     relaxed length (Å)  length (Å)  force on H, away from its neighbour (kcal/mol/Å)  energy above the relaxed shape (kcal/mol)
COc1ccc(C/C(=N\O)OC(C)=O)cc1   C5–H21   1.083               1.407       -108.7                                            23.8
C/N=C(/CCN)P(C)C               C8–H20   1.089               1.306       -92.4                                             12.3
COCC[C@](N)(O)c1ccc(OC)cc1     C13–H28  1.084               1.301       -93.8                                             12.4
CC(C)/C=C/Cc1ccc(Cl)cc1        C8–H25   1.083               1.300       -95.8                                             12.7
CSCC(=O)CP(C)C                 C8–H19   1.089               0.959       147.1                                             8.4
O=C(O)CC1=CCC[C@H]1[C@@H]1CO1  C4–H14   1.087               0.957       148.6                                             8.5

**COc1ccc(C/C(=N\O)OC(C)=O)cc1**

29
positions, forces
C -1.685 0.650 -4.122 -0.2 0.5 -0.1
O -0.442 0.130 -3.694 0.8 -0.2 0.5
C -0.350 -0.246 -2.391 -1.6 0.2 0.8
C 0.884 -0.769 -1.997 9.0 -3.4 1.6
C 1.074 -1.183 -0.692 81.4 -34.1 23.5
C 0.047 -1.090 0.253 7.4 -3.8 5.1
C 0.277 -1.527 1.675 -0.5 0.0 0.8
C 1.170 -0.592 2.439 0.4 -0.3 -0.1
N 1.931 -0.873 3.416 -0.4 -0.2 -0.5
O 1.838 -2.236 3.737 0.5 0.2 0.3
O 1.273 0.718 2.013 -0.4 0.4 0.1
C 0.126 1.451 2.083 0.1 -0.3 0.1
C 0.301 2.758 1.380 0.1 -0.5 -0.6
O -0.867 1.058 2.629 0.1 0.0 -0.1
C -1.172 -0.567 -0.153 0.4 0.2 -2.1
C -1.383 -0.145 -1.467 -0.7 0.1 0.3
H -2.482 -0.084 -4.000 -0.2 -0.2 0.1
H -1.943 1.560 -3.576 0.1 -0.4 -0.1
H -1.566 0.883 -5.175 0.1 0.0 0.1
H 1.674 -0.844 -2.731 -0.4 0.3 -0.3
H 2.323 -1.708 -0.311 -96.6 40.6 -28.8
H -0.670 -1.600 2.210 -0.1 0.2 0.0
H 0.742 -2.512 1.711 0.0 0.1 -0.5
H 2.473 -2.312 4.452 -0.4 -0.1 -0.2
H 0.323 2.564 0.307 0.1 0.1 0.3
H 1.247 3.212 1.659 0.2 0.2 0.0
H -0.529 3.412 1.617 -0.3 0.2 0.2
H -1.977 -0.476 0.565 0.9 -0.2 -0.1
H -2.347 0.251 -1.746 0.0 0.0 0.0

**C/N=C(/CCN)P(C)C**

24
positions, forces
C 1.689 0.125 1.963 0.4 0.7 0.4
N 1.029 0.739 0.826 -0.2 -0.1 0.0
C 0.051 0.153 0.252 0.4 0.3 0.0
C -0.590 0.829 -0.938 -0.2 -0.5 0.1
C -0.033 2.205 -1.253 0.1 0.4 0.1
N -0.387 3.151 -0.197 -0.1 0.0 0.3
P -0.624 -1.484 0.826 3.2 0.8 2.3
C 0.677 -2.571 0.102 67.5 10.8 41.0
C -1.967 -1.803 -0.384 0.2 -1.3 -0.7
H 2.635 -0.307 1.632 -0.3 0.1 0.1
H 1.925 0.901 2.688 -0.1 0.0 -0.3
H 1.099 -0.652 2.457 -0.1 -0.2 0.0
H -0.466 0.174 -1.806 0.0 0.2 0.1
H -1.664 0.912 -0.763 -0.3 0.0 0.0
H 1.045 2.124 -1.418 0.3 0.0 -0.1
H -0.488 2.550 -2.182 -0.1 0.0 -0.2
H -0.154 4.092 -0.483 0.1 0.0 -0.1
H 0.179 2.940 0.615 -0.1 -0.1 -0.1
H 0.841 -2.360 -0.954 4.3 0.9 1.1
H 1.801 -2.413 0.748 -79.1 -12.0 -46.2
H 0.364 -3.609 0.213 3.7 -0.3 2.3
H -2.324 -2.818 -0.208 0.1 0.0 0.1
H -2.802 -1.127 -0.207 0.2 0.3 0.2
H -1.651 -1.721 -1.422 0.0 0.1 -0.4

**COCC[C@](N)(O)c1ccc(OC)cc1**

32
positions, forces
C 1.734 -1.153 2.976 0.1 -0.1 0.5
O 1.321 -1.883 1.842 -0.7 -0.1 -0.3
C -0.090 -1.837 1.673 0.7 0.2 -0.1
C -0.461 -2.499 0.365 -0.5 -0.2 0.0
C 0.141 -1.830 -0.880 0.2 -0.4 0.0
N -0.423 -2.469 -2.045 0.0 0.9 -0.1
O 1.553 -2.014 -0.884 -0.2 0.3 -0.2
C -0.221 -0.353 -0.917 0.4 0.0 0.1
C -1.553 0.033 -1.107 -0.5 0.7 0.0
C -1.918 1.366 -1.091 0.8 0.0 0.1
C -0.950 2.354 -0.888 0.7 -0.1 -0.1
O -1.406 3.636 -0.891 0.0 5.8 0.3
C -0.442 4.656 -0.727 -43.3 67.6 -4.3
C 0.379 1.990 -0.706 0.0 -0.8 0.1
C 0.730 0.637 -0.720 -0.5 0.2 -0.2
H 1.273 -1.552 3.884 0.0 0.1 -0.1
H 2.813 -1.247 3.050 0.2 0.0 0.0
H 1.466 -0.097 2.878 -0.2 0.2 0.0
H -0.571 -2.353 2.510 -0.1 0.1 0.0
H -0.422 -0.793 1.677 0.0 -0.1 0.1
H -1.548 -2.480 0.271 0.4 0.0 0.0
H -0.143 -3.545 0.374 0.1 0.1 -0.1
H -0.110 -3.432 -2.065 0.2 -0.6 0.1
H -0.050 -2.023 -2.874 -0.2 -0.1 0.1
H 1.851 -1.940 0.032 0.2 -0.2 0.2
H -2.303 -0.725 -1.282 0.0 -0.1 0.0
H -2.943 1.671 -1.242 -0.6 0.1 -0.1
H -1.095 5.780 -0.780 47.6 -80.7 4.0
H 0.064 4.575 0.236 -2.7 3.5 0.6
H 0.301 4.628 -1.527 -2.6 3.7 -0.6
H 1.147 2.732 -0.557 0.3 0.3 0.0
H 1.765 0.357 -0.592 0.2 0.0 0.0

**CC(C)/C=C/Cc1ccc(Cl)cc1**

28
positions, forces
C 0.186 -1.002 -3.121 0.0 0.7 -0.1
C 0.149 0.414 -2.548 0.1 -0.5 -0.5
C 1.513 1.084 -2.703 0.0 0.8 0.1
C -0.257 0.383 -1.106 -0.8 0.3 1.0
C -1.344 0.977 -0.612 0.8 -0.3 -0.4
C -1.778 0.965 0.831 -0.7 0.5 -0.4
C -0.863 0.201 1.744 -5.5 -1.6 -3.7
C -1.047 -1.163 1.959 -65.5 -39.9 -37.1
C -0.182 -1.889 2.769 -2.9 -3.9 -1.5
C 0.886 -1.236 3.369 -0.6 0.7 -0.3
Cl 1.972 -2.129 4.382 -0.5 0.0 -0.3
C 1.095 0.122 3.174 0.3 0.4 -0.3
C 0.218 0.829 2.360 0.6 -1.1 1.0
H 0.906 -1.612 -2.574 0.1 -0.2 0.1
H 0.485 -0.989 -4.170 -0.1 -0.1 0.3
H -0.789 -1.482 -3.045 -0.1 -0.1 -0.1
H -0.592 0.997 -3.101 0.0 0.0 0.0
H 2.272 0.533 -2.145 0.1 -0.2 0.1
H 1.818 1.107 -3.749 0.0 -0.1 0.0
H 1.494 2.106 -2.326 0.0 -0.4 -0.2
H 0.400 -0.170 -0.438 0.0 0.0 -0.3
H -1.992 1.526 -1.289 0.1 -0.2 0.2
H -2.786 0.544 0.890 0.7 -0.1 0.3
H -1.864 1.997 1.179 0.2 0.2 0.2
H -2.045 -1.771 1.390 73.5 45.0 41.8
H -0.330 -2.946 2.936 0.2 0.2 0.1
H 1.929 0.612 3.652 0.1 0.1 0.1
H 0.380 1.888 2.201 -0.4 -0.3 -0.2

**CSCC(=O)CP(C)C**

22
positions, forces
C -2.620 0.792 2.727 0.0 -0.1 -0.4
S -1.736 1.988 1.710 0.0 0.1 0.4
C -1.709 1.084 0.143 0.2 0.4 -0.3
C -0.840 -0.141 0.294 -0.8 -1.2 0.3
O -1.335 -1.234 0.490 0.4 0.8 -0.1
C 0.645 0.056 0.191 0.4 0.5 -0.2
P 1.143 0.073 -1.601 -0.5 -0.4 2.2
C 0.985 -1.719 -1.955 -45.7 24.5 130.5
C 2.959 0.181 -1.360 -0.6 -0.3 -0.1
H -2.081 -0.150 2.789 0.0 0.0 0.0
H -2.698 1.232 3.718 0.0 0.1 0.4
H -3.617 0.618 2.330 0.0 0.0 0.0
H -1.292 1.770 -0.593 -0.1 -0.1 0.0
H -2.718 0.794 -0.141 0.0 -0.1 0.0
H 1.159 -0.748 0.720 -0.2 0.1 -0.2
H 0.925 1.021 0.616 -0.1 0.0 0.1
H -0.062 -2.012 -1.898 -0.7 0.5 2.3
H 1.556 -2.323 -1.248 -1.2 0.9 1.9
H 1.299 -1.893 -2.844 48.3 -26.2 -136.5
H 3.222 1.168 -0.982 0.1 0.5 0.2
H 3.320 -0.578 -0.665 0.1 0.0 0.1
H 3.453 0.047 -2.321 0.3 -0.1 -0.2

**O=C(O)CC1=CCC[C@H]1[C@@H]1CO1**

24
positions, forces
O -1.196 -0.403 3.471 -0.1 1.0 -0.1
C -0.308 -0.375 2.664 2.6 -3.2 -2.0
O 0.453 -1.458 2.436 -0.6 0.4 0.4
C 0.008 0.854 1.822 60.0 -111.4 -64.4
C -0.550 0.720 0.436 0.9 -1.8 -1.5
C -1.600 1.384 -0.054 -0.3 0.4 0.5
C -1.965 0.939 -1.442 0.5 -0.3 0.3
C -0.735 0.121 -1.874 -0.5 -0.2 -0.5
C -0.029 -0.289 -0.568 0.1 -0.3 -0.1
C 1.466 -0.273 -0.706 0.4 0.7 0.2
C 2.238 -1.501 -0.878 -0.4 -0.2 0.1
O 2.213 -0.833 0.395 -0.1 -0.1 -0.2
H 1.133 -1.268 1.763 -0.4 0.1 0.4
H -0.391 1.604 2.262 -62.5 116.5 67.9
H 1.090 1.000 1.788 0.3 -1.9 -0.9
H -2.166 2.119 0.503 0.0 -0.2 -0.1
H -2.868 0.323 -1.413 0.1 0.0 0.1
H -2.168 1.768 -2.118 -0.1 0.2 -0.2
H -0.987 -0.735 -2.497 0.2 0.2 0.2
H -0.064 0.761 -2.450 0.0 0.1 0.1
H -0.324 -1.298 -0.256 -0.2 0.1 0.0
H 1.895 0.655 -1.072 -0.2 -0.4 0.0
H 1.710 -2.446 -0.901 0.1 0.0 0.1
H 3.200 -1.474 -1.369 0.2 0.0 -0.2